# Computed enthalpies of isomers (gas phase, 298.15 K)

## C5H8N2O3 (±0.5 kcal/mol)

{"isomer": "NCC(=O)C(=O)CC(N)=O", "relative_enthalpy_kcal_per_mol": 0.0}
{"isomer": "CC#CC[C@@](N)(O)[N+](=O)[O-]", "relative_enthalpy_kcal_per_mol": 91.7}
{"isomer": "O=N[C@@H](C[N+](=O)[O-])C1CC1", "relative_enthalpy_kcal_per_mol": 136.7}

## C14H23FN2O2 (±0.3 kcal/mol)

{"isomer": "F[C@@]12CC[C@@H](/C=C/[C@H]3CCCO3)CN[C@H]1OCNC2", "relative_enthalpy_kcal_per_mol": 0.0}
{"isomer": "F[C@@]12CC[C@@H](/C=C\\[C@H]3CCCO3)CN[C@H]1OCNC2", "relative_enthalpy_kcal_per_mol": 1.8}
{"isomer": "F[C@@]12CC[C@H](/C=C/[C@@H]3CCCO3)CN[C@@H]1OCNC2", "relative_enthalpy_kcal_per_mol": 2.7}
{"isomer": "F[C@@]12CC[C@@H](/C=C\\[C@H]3CCCO3)CN[C@@H]1OCNC2", "relative_enthalpy_kcal_per_mol": 4.7}

## C12H9ClO (±0.6 kcal/mol)

{"isomer": "Oc1cccc(-c2ccc(Cl)cc2)c1", "relative_enthalpy_kcal_per_mol": 0.0}
{"isomer": "Clc1cccc(Oc2ccccc2)c1", "relative_enthalpy_kcal_per_mol": 12.3}
{"isomer": "Clc1ccc(Oc2ccccc2)cc1", "relative_enthalpy_kcal_per_mol": 12.6}
{"isomer": "O=C1C=CC=C[C@@H]1c1ccc(Cl)cc1", "relative_enthalpy_kcal_per_mol": 22.4}
{"isomer": "C#CCC(=O)/C=C/c1ccc(Cl)cc1", "relative_enthalpy_kcal_per_mol": 56.3}
{"isomer": "C#C/C=C/C(=O)Cc1ccc(Cl)cc1", "relative_enthalpy_kcal_per_mol": 56.9}
{"isomer": "C#C[C@@H](C=O)/C=C/c1ccc(Cl)cc1", "relative_enthalpy_kcal_per_mol": 64.3}

## C8H18N2 (±0.5 kcal/mol)

{"isomer": "CCN1CCC(CN)CC1", "relative_enthalpy_kcal_per_mol": 0.0}
{"isomer": "CNC1(N(C)C)CCCC1", "relative_enthalpy_kcal_per_mol": 11.5}
{"isomer": "CN1CCC(N(C)C)CC1", "relative_enthalpy_kcal_per_mol": 11.9}
{"isomer": "CN[C@@H]1CCCCCNC1", "relative_enthalpy_kcal_per_mol": 12.2}
{"isomer": "CC[C@@H]1CCN(N(C)C)C1", "relative_enthalpy_kcal_per_mol": 29.2}

## C13H16O (±0.6 kcal/mol)

{"isomer": "C=C[C@@H](O/C=C/CC)c1ccccc1", "relative_enthalpy_kcal_per_mol": 0.0}
{"isomer": "c1ccc(C[C@@H]2CC[C@H]2[C@@H]2CO2)cc1", "relative_enthalpy_kcal_per_mol": 6.8}

## C6H11NO4 (±0.5 kcal/mol)

{"isomer": "CO/C(CO)=N/CCC(=O)O", "relative_enthalpy_kcal_per_mol": 0.0}
{"isomer": "COC/N=C(\\CC(=O)O)OC", "relative_enthalpy_kcal_per_mol": 9.1}
{"isomer": "O=C(O)CCCCC[N+](=O)[O-]", "relative_enthalpy_kcal_per_mol": 39.4}